**Conformers of CN(C)c1ccc(CNP(C)C)cc1C#N, computed (gas phase, atoms numbered as in the SMILES, hydrogens last, ±0.004 eV)**

{"conformer": "1", "shape": "C1-N2-C4-C5 -12°; C6-C7-C8-N9 -98°; C7-C8-N9-P10 67°; C8-N9-P10-C11 -95°", "energy_above_the_lowest_ev": 0.000}
{"conformer": "2", "shape": "C1-N2-C4-C5 120°; C6-C7-C8-N9 -101°; C7-C8-N9-P10 65°; C8-N9-P10-C11 -94°", "energy_above_the_lowest_ev": 0.001}
{"conformer": "3", "shape": "C1-N2-C4-C5 -120°; C6-C7-C8-N9 -96°; C7-C8-N9-P10 66°; C8-N9-P10-C11 -97°", "energy_above_the_lowest_ev": 0.002}
{"conformer": "4", "shape": "C1-N2-C4-C5 -119°; C6-C7-C8-N9 -126°; C7-C8-N9-P10 -165°; C8-N9-P10-C11 -35°", "energy_above_the_lowest_ev": 0.024}
{"conformer": "5", "shape": "C1-N2-C4-C5 -13°; C6-C7-C8-N9 134°; C7-C8-N9-P10 156°; C8-N9-P10-C11 89°", "energy_above_the_lowest_ev": 0.030}